Distorted molecules: computed positions (Å), displacements from the relaxed shape (Å), forces (eV/Å, ±0.009) and work on the way back, half of force times distance (eV); atoms in the order of the SMILES, hydrogens last

**C=C[C@@H](Cl)[S@@](C)=O**

Positions:
C1 0.916 0.697 -1.854
C2 -0.230 0.189 -1.229
C3 -0.426 -1.048 -0.426
Cl4 1.011 -2.064 -0.239
S5 -1.091 -0.674 1.260
C6 0.236 0.395 1.815
O7 -2.266 0.194 1.018
H8 0.952 1.507 -2.348
H9 1.815 0.001 -1.704
H10 -1.131 0.785 -1.315
H11 -1.208 -1.673 -0.854
H12 0.299 1.256 1.154
H13 1.171 -0.160 1.837
H14 -0.042 0.705 2.819

Displacements:
C1 0.005 0.111 -0.068
C2 0.000 0.000 0.000
C3 0.000 0.000 0.000
Cl4 0.000 0.000 0.000
S5 0.000 0.000 0.000
C6 0.000 0.000 0.000
O7 0.000 0.000 0.000
H8 0.000 0.000 0.000
H9 0.000 0.000 0.000
H10 0.000 0.000 0.000
H11 0.000 0.000 0.000
H12 0.000 0.000 0.000
H13 0.000 0.000 0.000
H14 0.000 0.000 0.000

Forces:
C1 -1.120 -9.266 5.851
C2 1.860 1.927 -1.705
C3 0.373 0.172 -0.201
Cl4 0.039 -0.008 -0.009
S5 -0.054 0.080 -0.019
C6 0.011 0.008 0.022
O7 0.023 -0.048 0.037
H8 0.147 5.688 -3.440
H9 -1.080 1.511 -0.593
H10 -0.185 -0.089 0.108
H11 -0.007 0.034 -0.035
H12 -0.005 -0.004 -0.010
H13 -0.004 -0.001 0.000
H14 0.002 -0.002 -0.008

Work:
C1 0.716
C2 0.000
C3 0.000
Cl4 0.000
S5 0.000
C6 0.000
O7 0.000
H8 0.000
H9 0.000
H10 0.000
H11 0.000
H12 0.000
H13 0.000
H14 0.000

Sum of the work: 0.716 eV. Energy above the relaxed shape: 0.664 eV

**CC[C@@H](O)/C=C\C(C)=O**

Positions:
C1 -0.162 2.499 2.251
C2 -0.701 1.997 0.887
C3 -0.298 0.580 0.558
O4 -0.849 -0.258 1.536
C5 -0.720 0.228 -0.863
C6 -0.335 -0.903 -1.524
C7 0.598 -1.911 -1.024
C8 1.235 -2.780 -2.025
O9 0.870 -2.032 0.179
H10 0.960 2.431 2.232
H11 -0.496 1.862 3.051
H12 -0.404 3.551 2.413
H13 -1.742 2.060 0.851
H14 -0.304 2.633 0.134
H15 0.829 0.510 0.596
H16 -0.353 -1.157 1.438
H17 -1.436 0.844 -1.270
H18 -0.768 -1.045 -2.519
H19 1.756 -2.220 -2.768
H20 1.931 -3.456 -1.562
H21 0.458 -3.345 -2.561

Displacements:
C1 -0.032 0.020 0.025
C2 -0.033 -0.015 0.003
C3 -0.034 -0.007 0.000
O4 -0.020 0.004 -0.007
C5 0.011 0.032 -0.039
C6 0.024 -0.004 -0.020
C7 0.009 0.006 -0.027
C8 0.013 0.025 0.008
O9 0.025 0.014 -0.009
H10 0.001 0.000 -0.011
H11 0.009 0.016 0.024
H12 0.020 0.044 -0.018
H13 0.018 -0.003 -0.023
H14 0.004 -0.028 0.052
H15 0.000 0.003 0.004
H16 0.045 -0.041 0.026
H17 -0.005 -0.027 0.036
H18 -0.028 0.011 -0.014
H19 0.013 -0.020 0.007
H20 0.018 0.037 -0.003
H21 0.012 0.018 -0.001

Forces:
C1 1.197 -0.308 -1.029
C2 1.611 -0.072 1.214
C3 1.543 0.235 -0.254
O4 0.948 -2.575 -0.116
C5 1.581 -2.635 1.389
C6 -1.069 1.456 -0.069
C7 0.341 0.309 1.629
C8 -0.359 -1.012 -0.443
O9 -0.341 0.130 -0.923
H10 -0.934 0.063 0.041
H11 -0.272 0.001 0.340
H12 -0.184 -0.223 0.105
H13 -1.832 0.151 0.005
H14 0.277 0.609 -0.832
H15 -0.877 0.066 -0.022
H16 -1.212 2.250 0.088
H17 -1.379 1.298 -1.187
H18 0.334 -0.137 0.236
H19 0.325 0.615 -0.559
H20 0.111 -0.280 0.238
H21 0.191 0.058 0.148

Work:
C1 0.035
C2 0.024
C3 0.027
O4 0.014
C5 0.061
C6 0.015
C7 0.020
C8 0.017
O9 -0.001
H10 0.001
H11 -0.003
H12 0.008
H13 0.017
H14 0.030
H15 0.000
H16 0.072
H17 0.035
H18 0.007
H19 0.006
H20 0.005
H21 -0.002

Sum of the work: 0.387 eV. Energy above the relaxed shape: 0.388 eV

**O=[N+]([O-])C(=S)COc1ccccc1**

Positions:
O1 3.201 2.838 -1.622
N2 2.261 2.564 -1.151
O3 1.335 3.377 -1.017
C4 2.006 1.186 -0.814
S5 2.853 0.571 0.421
C6 0.931 0.577 -1.626
O7 0.606 -0.751 -1.328
C8 -0.425 -0.896 -0.255
C9 -0.682 -2.140 0.211
C10 -1.640 -2.371 1.216
C11 -2.214 -1.387 1.934
C12 -1.711 0.072 1.617
C13 -0.646 0.339 0.570
H14 1.445 0.368 -2.571
H15 0.041 1.284 -1.560
H16 -0.363 -2.946 -0.365
H17 -1.824 -3.337 1.534
H18 -2.724 -1.462 2.651
H19 -2.129 0.931 1.778
H20 -0.562 1.143 0.104

Displacements:
O1 -0.117 -0.039 -0.035
N2 0.027 -0.010 -0.019
O3 0.057 0.061 -0.063
C4 0.005 0.038 -0.064
S5 0.051 0.068 -0.044
C6 -0.025 0.044 0.025
O7 0.034 -0.009 -0.082
C8 -0.122 -0.061 -0.064
C9 -0.021 -0.007 0.048
C10 -0.087 -0.031 0.013
C11 -0.123 -0.129 0.037
C12 0.011 0.042 0.078
C13 0.178 0.084 0.074
H14 0.045 -0.060 0.072
H15 -0.070 0.062 0.171
H16 -0.130 0.013 0.022
H17 0.004 0.012 0.061
H18 0.060 -0.041 -0.057
H19 -0.001 0.053 -0.294
H20 -0.017 -0.126 -0.149

Forces:
O1 12.859 2.660 -5.646
N2 -11.080 -0.783 3.538
O3 -1.321 -0.590 1.017
C4 0.326 -1.246 2.734
S5 -0.334 0.006 -0.565
C6 -0.636 -0.531 -0.543
O7 -2.393 -0.603 2.262
C8 3.868 3.881 0.977
C9 -1.601 0.103 -0.282
C10 1.078 0.926 -0.145
C11 8.992 6.945 -10.276
C12 4.077 -6.369 -4.154
C13 -5.126 -11.901 3.935
H14 -0.647 1.132 -0.660
H15 1.183 -0.842 -1.071
H16 0.752 -1.291 -0.706
H17 -0.385 -1.978 0.178
H18 -7.619 -1.442 9.917
H19 -2.882 4.417 2.391
H20 0.887 7.507 -2.901

Work:
O1 0.705
N2 0.179
O3 0.088
C4 0.110
S5 -0.004
C6 0.011
O7 0.131
C8 0.386
C9 -0.010
C10 0.062
C11 1.191
C12 0.273
C13 0.810
H14 0.072
H15 0.159
H16 0.065
H17 0.007
H18 0.482
H19 0.233
H20 0.264

Sum of the work: 5.215 eV. Energy above the relaxed shape: 5.359 eV

**C#CC=C=CC(F)(F)F**

Positions:
C1 2.808 2.091 0.160
C2 1.495 1.547 0.565
C3 0.342 1.306 0.847
C4 -0.249 0.091 0.608
C5 -0.792 -1.170 0.419
C6 -1.358 -1.383 -0.954
F7 -1.591 -0.276 -1.697
F8 -2.704 -1.790 -0.763
F9 -0.778 -2.363 -1.501
H10 3.763 2.144 0.084
H11 -0.360 1.907 1.413
H12 -0.722 -1.867 1.160

Displacements:
C1 0.039 0.170 -0.109
C2 -0.143 -0.044 0.034
C3 0.044 0.071 -0.013
C4 -0.034 0.034 0.016
C5 -0.055 -0.061 0.082
C6 0.093 0.018 -0.009
F7 -0.117 0.082 0.071
F8 0.015 -0.028 -0.053
F9 0.095 0.057 0.090
H10 -0.003 -0.056 0.048
H11 -0.040 -0.069 0.061
H12 -0.041 0.063 0.121

Forces:
C1 -15.956 -4.159 3.423
C2 21.971 6.767 -5.767
C3 -12.689 -4.447 2.747
C4 -0.656 -2.610 -0.078
C5 1.910 7.038 -1.923
C6 -4.904 1.066 2.855
F7 1.897 -0.940 0.100
F8 1.032 -0.300 0.014
F9 1.418 -1.271 -2.381
H10 5.821 0.170 -0.385
H11 0.188 0.791 -0.025
H12 -0.035 -2.104 1.421

Work:
C1 0.851
C2 1.818
C3 0.455
C4 0.034
C5 0.346
C6 0.231
F7 0.146
F8 -0.012
F9 0.076
H10 0.023
H11 0.032
H12 -0.020

Sum of the work: 3.980 eV. Energy above the relaxed shape: 4.445 eV